# Conformers (computed, isolated molecules, atoms numbered as in the SMILES, hydrogens last, from a machine-learned potential, ±0.4 kJ/mol)

## COC[C@H]1COC(=O)[C@@H]1C1CCC1

conformer	shape	relative energy (kJ/mol)
1	C1-O2-C3-C4 -179°; O2-C3-C4-C5 -63°; C7-C9-C10-C11 66°	0.00
2	C1-O2-C3-C4 179°; O2-C3-C4-C5 59°; C7-C9-C10-C11 66°	0.53
3	C1-O2-C3-C4 -179°; O2-C3-C4-C5 65°; C7-C9-C10-C11 -47°	0.79
4	C1-O2-C3-C4 -178°; O2-C3-C4-C5 65°; C7-C9-C10-C11 68°	1.14
5	C1-O2-C3-C4 -179°; O2-C3-C4-C5 -61°; C7-C9-C10-C11 59°	1.24

## COC[C@H]1COC(=O)[C@H]1CC(=O)O

conformer	shape	relative energy (kJ/mol)
1	C1-O2-C3-C4 179°; O2-C3-C4-C5 -58°; C7-C9-C10-C11 -173°; C9-C10-C11-O12 3°; C10-C11-O13-H25 -179°	0.00
2	C1-O2-C3-C4 176°; O2-C3-C4-C5 174°; C7-C9-C10-C11 -174°; C9-C10-C11-O12 19°; C10-C11-O13-H25 -178°	0.95
3	C1-O2-C3-C4 -179°; O2-C3-C4-C5 63°; C7-C9-C10-C11 -174°; C9-C10-C11-O12 7°; C10-C11-O13-H25 -179°	1.97
4	C1-O2-C3-C4 179°; O2-C3-C4-C5 64°; C7-C9-C10-C11 -179°; C9-C10-C11-O12 -118°; C10-C11-O13-H25 -180°	5.87
5	C1-O2-C3-C4 -179°; O2-C3-C4-C5 65°; C7-C9-C10-C11 -74°; C9-C10-C11-O12 -31°; C10-C11-O13-H25 179°	7.20

## COC[C@H]1COC(=O)[C@@H]1CC(=O)O

conformer	shape	relative energy (kJ/mol)
1	C1-O2-C3-C4 168°; O2-C3-C4-C5 170°; C7-C9-C10-C11 155°; C9-C10-C11-O12 -24°; C10-C11-O13-H25 177°	0.00
2	C1-O2-C3-C4 179°; O2-C3-C4-C5 56°; C7-C9-C10-C11 161°; C9-C10-C11-O12 -10°; C10-C11-O13-H25 178°	0.82
3	C1-O2-C3-C4 -180°; O2-C3-C4-C5 -179°; C7-C9-C10-C11 -58°; C9-C10-C11-O12 -2°; C10-C11-O13-H25 -179°	3.02
4	C1-O2-C3-C4 179°; O2-C3-C4-C5 -63°; C7-C9-C10-C11 -58°; C9-C10-C11-O12 -4°; C10-C11-O13-H25 -179°	3.03
5	C1-O2-C3-C4 -179°; O2-C3-C4-C5 60°; C7-C9-C10-C11 -58°; C9-C10-C11-O12 -1°; C10-C11-O13-H25 -179°	5.61

## COC[C@H]1COC(=O)[C@H]1CC(C)=O

conformer	shape	relative energy (kJ/mol)
1	C1-O2-C3-C4 -77°; O2-C3-C4-C5 178°; C7-C9-C10-C11 -177°; C9-C10-C11-C12 -165°	0.00
2	C1-O2-C3-C4 -175°; O2-C3-C4-C5 -58°; C7-C9-C10-C11 -172°; C9-C10-C11-C12 -167°	1.11
3	C1-O2-C3-C4 178°; O2-C3-C4-C5 -58°; C7-C9-C10-C11 -170°; C9-C10-C11-C12 175°	1.15
4	C1-O2-C3-C4 180°; O2-C3-C4-C5 62°; C7-C9-C10-C11 -173°; C9-C10-C11-C12 -177°	2.91
5	C1-O2-C3-C4 -180°; O2-C3-C4-C5 65°; C7-C9-C10-C11 -73°; C9-C10-C11-C12 134°	5.58